Enthalpies of isomers (calculated, gas phase, 298.15 K)

C8H8BrN3OS (±1 kJ/mol)

| isomer | relative enthalpy (kJ/mol) |
| --- | --- |
| C#C[C@@H](SC)n1cc(/C(Br)=N/O)cn1 | 0.0 |
| C#C[C@@H](SC)n1cc(/C(Br)=N\O)cn1 | 6.1 |

C2H6N2 (±0.6 kJ/mol)

| isomer | relative enthalpy (kJ/mol) |
| --- | --- |
| N/C=C\N | 0.0 |
| N/C=C/N | 14.9 |

C6H11NO3 (±0.8 kJ/mol)

| isomer | relative enthalpy (kJ/mol) |
| --- | --- |
| NC[C@@H](CC(=O)O)[C@@H]1CO1 | 0.0 |
| NC[C@@H](CC(=O)O)[C@H]1CO1 | 2.0 |

C8H7BrFN (±0.9 kJ/mol)

| isomer | relative enthalpy (kJ/mol) |
| --- | --- |
| Fc1ccc([C@@H]2N[C@H]2Br)cc1 | 0.0 |
| Fc1ccc([C@@H]2N[C@@H]2Br)cc1 | 5.0 |

C5H6F3NO3 (±2 kJ/mol)

| isomer | relative enthalpy (kJ/mol) |
| --- | --- |
| O=CCNC(=O)OCC(F)(F)F | 0.0 |
| N#CCOCOCOC(F)(F)F | 134.9 |
| O=[N+]([O-])[C@@H]1CO[C@@H](C(F)(F)F)C1 | 296.0 |
| N[C@@H](C(=O)OCC=O)C(F)(F)F | 47.4 |
| O=NO[C@@H]1C[C@@H](C(F)(F)F)CO1 | 268.3 |
| N[C@@H](C=O)C(=O)OCC(F)(F)F | 43.0 |

C8H10ClNSi (±0.9 kJ/mol)

| isomer | relative enthalpy (kJ/mol) |
| --- | --- |
| [SiH3][C@@H]1N[C@@H]1c1ccc(Cl)cc1 | 4.5 |
| [SiH3][C@@H]1N[C@H]1c1ccc(Cl)cc1 | 0.0 |

C5H7ClF2O (±0.8 kJ/mol)

| isomer | relative enthalpy (kJ/mol) |
| --- | --- |
| O/C(=C\CCl)CC(F)F | 0.0 |
| O/C(=C/CCl)CC(F)F | 5.7 |

C10H11NO2S (±1 kJ/mol)

| isomer | relative enthalpy (kJ/mol) |
| --- | --- |
| C[S@@](=O)/C=C/C=N/Oc1ccccc1 | 0.0 |
| C[S@@](=O)/C=C\C=N\Oc1ccccc1 | 7.6 |
| C[S@@](=O)/C=C/C=N\Oc1ccccc1 | 4.4 |
| C[S@@](=O)/C=C\C=N/Oc1ccccc1 | 13.6 |